Conformers, calculated (gas phase, atoms numbered as in the SMILES, hydrogens last, machine-learned potential, ±0.4 kJ/mol)

**C=CN1C[C@@H]1CN**

conformer	shape	relative energy (kJ/mol)
1	C1-C2-N3-C4 146°; C4-C5-C6-N7 -147°; C5-C6-N7-H16 63°	0.00
2	C1-C2-N3-C4 151°; C4-C5-C6-N7 -141°; C5-C6-N7-H16 -63°	0.56
3	C1-C2-N3-C4 146°; C4-C5-C6-N7 92°; C5-C6-N7-H16 175°	4.39
4	C1-C2-N3-C4 149°; C4-C5-C6-N7 89°; C5-C6-N7-H16 -55°	4.60
5	C1-C2-N3-C4 147°; C4-C5-C6-N7 87°; C5-C6-N7-H16 67°	7.83

**NCc1ccc(C(=O)O)cc1**

conformer	shape	relative energy (kJ/mol)
1	H12-N1-C2-C3 -174°; N1-C2-C3-C4 34°; C5-C6-C7-O8 -179°; C6-C7-O9-H18 -180°	0.00
2	H12-N1-C2-C3 -57°; N1-C2-C3-C4 -88°; C5-C6-C7-O8 -180°; C6-C7-O9-H18 -180°	0.89
3	H12-N1-C2-C3 -173°; N1-C2-C3-C4 -149°; C5-C6-C7-O8 18°; C6-C7-O9-H18 6°	24.15
4	H12-N1-C2-C3 58°; N1-C2-C3-C4 94°; C5-C6-C7-O8 -159°; C6-C7-O9-H18 8°	26.35

**C[C@@H](CCO)[C@@H]1CCSC1**

conformer	shape	relative energy (kJ/mol)
1	C1-C2-C3-C4 -58°; C2-C3-C4-O5 -171°; C3-C4-O5-H19 -176°; C1-C2-C6-C7 177°	0.00
2	C1-C2-C3-C4 -178°; C2-C3-C4-O5 55°; C3-C4-O5-H19 64°; C1-C2-C6-C7 55°	0.62
3	C1-C2-C3-C4 66°; C2-C3-C4-O5 -179°; C3-C4-O5-H19 178°; C1-C2-C6-C7 179°	0.79
4	C1-C2-C3-C4 -72°; C2-C3-C4-O5 -61°; C3-C4-O5-H19 -178°; C1-C2-C6-C7 -75°	0.96
5	C1-C2-C3-C4 -64°; C2-C3-C4-O5 -56°; C3-C4-O5-H19 -64°; C1-C2-C6-C7 63°	1.64

**C[C@@H](CCO)[C@H]1CCSC1**

conformer	shape	relative energy (kJ/mol)
1	C1-C2-C3-C4 59°; C2-C3-C4-O5 71°; C3-C4-O5-H19 178°; C1-C2-C6-C7 60°	0.00
2	C1-C2-C3-C4 -59°; C2-C3-C4-O5 -171°; C3-C4-O5-H19 -177°; C1-C2-C6-C7 59°	0.08
3	C1-C2-C3-C4 -60°; C2-C3-C4-O5 -58°; C3-C4-O5-H19 -178°; C1-C2-C6-C7 -51°	0.20
4	C1-C2-C3-C4 -59°; C2-C3-C4-O5 -175°; C3-C4-O5-H19 60°; C1-C2-C6-C7 58°	0.35
5	C1-C2-C3-C4 65°; C2-C3-C4-O5 -178°; C3-C4-O5-H19 -179°; C1-C2-C6-C7 60°	0.67